**Enthalpies of isomers (computed, gas phase, 298.15 K, ±0.4 kcal/mol)**

**C13H11NO2**

isomer: relative enthalpy (kcal/mol)
- C=C/C=C(\C#N)C(=O)c1ccc(OC)cc1: 0.0
- C=C/C=C(/C#N)C(=O)c1ccc(OC)cc1: 2.0

**C9H11NO**

- N#CC[C@@H]1C=C[C@H](CO)C=C1: 8.2
- C=C[C@@H]1C=C[C@H](C(N)=O)C=C1: 1.4
- CC(=O)NC1C=CC=CC=C1: 0.0
- CC(=O)N[C@H]1[C@H]2C=CC=C[C@H]21: 3.4
- CC(=O)C[C@H]1[C@@H]2[C@@H](CC#N)[C@H]12: 36.0
- CC#C[C@@H]1[C@H]2[C@H](NC(C)=O)[C@@H]12: 59.5